Bond lengths and angles (calculated, gas phase, atoms numbered as in the SMILES, hydrogens last)

CC(C)CNS(=O)(=O)CC(F)(F)F:

| bond | length (Å) |
| --- | --- |
| C1-C2 | 1.522 |
| C2-C3 | 1.523 |
| C2-C4 | 1.524 |
| C4-N5 | 1.462 |
| N5-S6 | 1.617 |
| S6=O7 | 1.424 |
| S6=O8 | 1.422 |
| S6-C9 | 1.792 |
| C9-C10 | 1.509 |
| C10-F11 | 1.338 |
| C10-F12 | 1.343 |
| C10-F13 | 1.325 |

| angle | value (degrees) |
| --- | --- |
| C1-C2-C3 | 111.2 |
| C1-C2-C4 | 111.3 |
| C3-C2-C4 | 109.2 |
| C2-C4-N5 | 111.1 |
| C4-N5-S6 | 120.7 |
| N5-S6-O7 | 107.8 |
| N5-S6-O8 | 106.9 |
| N5-S6-C9 | 107.1 |
| O7-S6-O8 | 122.6 |
| O7-S6-C9 | 103.8 |
| O8-S6-C9 | 107.9 |
| S6-C9-C10 | 116.2 |
| C9-C10-F11 | 109.5 |
| C9-C10-F12 | 111.9 |

CC(C)CNS(=O)(=O)CCN:

| bond | length (Å) |
| --- | --- |
| C1-C2 | 1.523 |
| C2-C3 | 1.524 |
| C2-C4 | 1.522 |
| C4-N5 | 1.469 |
| N5-S6 | 1.642 |
| S6=O7 | 1.436 |
| S6=O8 | 1.430 |
| S6-C9 | 1.777 |
| C9-C10 | 1.520 |
| C10-N11 | 1.465 |

| angle | value (degrees) |
| --- | --- |
| C1-C2-C3 | 110.6 |
| C1-C2-C4 | 109.1 |
| C3-C2-C4 | 111.6 |
| C2-C4-N5 | 110.6 |
| C4-N5-S6 | 114.5 |
| N5-S6-O7 | 112.1 |
| N5-S6-O8 | 107.6 |
| N5-S6-C9 | 100.8 |
| O7-S6-O8 | 118.6 |
| O7-S6-C9 | 107.2 |
| O8-S6-C9 | 109.1 |
| S6-C9-C10 | 113.4 |
| C9-C10-N11 | 111.2 |

CC(C)CNS(=O)(=O)CO:

| bond | length (Å) |
| --- | --- |
| C1-C2 | 1.522 |
| C2-C3 | 1.523 |
| C2-C4 | 1.524 |
| C4-N5 | 1.463 |
| N5-S6 | 1.622 |
| S6=O7 | 1.426 |
| S6=O8 | 1.431 |
| S6-C9 | 1.789 |
| C9-O10 | 1.398 |

| angle | value (degrees) |
| --- | --- |
| C1-C2-C3 | 111.2 |
| C1-C2-C4 | 111.2 |
| C3-C2-C4 | 109.2 |
| C2-C4-N5 | 110.9 |
| C4-N5-S6 | 120.1 |
| N5-S6-O7 | 108.1 |
| N5-S6-O8 | 106.3 |
| N5-S6-C9 | 106.8 |
| O7-S6-O8 | 122.3 |
| O7-S6-C9 | 107.1 |
| O8-S6-C9 | 105.4 |
| S6-C9-O10 | 110.4 |

CC(C)CNS(=O)(=O)Cc1ccccc1:

| bond | length (Å) |
| --- | --- |
| C1-C2 | 1.523 |
| C2-C3 | 1.523 |
| C2-C4 | 1.524 |
| C4-N5 | 1.463 |
| N5-S6 | 1.629 |
| S6=O7 | 1.431 |
| S6=O8 | 1.430 |
| S6-C9 | 1.784 |
| C9-C10 | 1.498 |
| C10:C11 | 1.395 |
| C11:C12 | 1.389 |
| C12:C13 | 1.391 |
| C13:C14 | 1.390 |
| C14:C15 | 1.390 |
| C15:C10 | 1.394 |

| angle | value (degrees) |
| --- | --- |
| C1-C2-C3 | 110.8 |
| C1-C2-C4 | 111.6 |
| C3-C2-C4 | 108.8 |
| C2-C4-N5 | 114.9 |
| C4-N5-S6 | 120.8 |
| N5-S6-O7 | 109.7 |
| N5-S6-O8 | 106.7 |
| N5-S6-C9 | 103.5 |
| O7-S6-O8 | 121.3 |
| O7-S6-C9 | 107.0 |
| O8-S6-C9 | 107.3 |
| S6-C9-C10 | 112.3 |
| C9-C10-C11 | 120.6 |
| C9-C10-C15 | 120.1 |

CC(C)CS(=O)(=O)NCC#N:

| bond | length (Å) |
| --- | --- |
| C1-C2 | 1.526 |
| C2-C3 | 1.524 |
| C2-C4 | 1.529 |
| C4-S5 | 1.775 |
| S5=O6 | 1.427 |
| S5=O7 | 1.425 |
| S5-N8 | 1.645 |
| N8-C9 | 1.447 |
| C9-C10 | 1.475 |
| C10#N11 | 1.156 |

| angle | value (degrees) |
| --- | --- |
| C1-C2-C3 | 110.6 |
| C1-C2-C4 | 108.3 |
| C3-C2-C4 | 112.5 |
| C2-C4-S5 | 116.5 |
| C4-S5-O6 | 106.8 |
| C4-S5-O7 | 109.5 |
| C4-S5-N8 | 107.0 |
| O6-S5-O7 | 122.0 |
| O6-S5-N8 | 105.7 |
| O7-S5-N8 | 105.0 |
| S5-N8-C9 | 120.3 |
| N8-C9-C10 | 113.7 |
| C9-C10-N11 | 177.6 |

CC(C)CS(=O)(=O)NCC(=O)O:

| bond | length (Å) |
| --- | --- |
| C1-C2 | 1.525 |
| C2-C3 | 1.524 |
| C2-C4 | 1.529 |
| C4-S5 | 1.776 |
| S5=O6 | 1.428 |
| S5=O7 | 1.426 |
| S5-N8 | 1.638 |
| N8-C9 | 1.440 |
| C9-C10 | 1.511 |
| C10=O11 | 1.203 |
| C10-O12 | 1.342 |

| angle | value (degrees) |
| --- | --- |
| C1-C2-C3 | 110.7 |
| C1-C2-C4 | 108.8 |
| C3-C2-C4 | 111.7 |
| C2-C4-S5 | 115.7 |
| C4-S5-O6 | 106.7 |
| C4-S5-O7 | 108.9 |
| C4-S5-N8 | 107.3 |
| O6-S5-O7 | 121.8 |
| O6-S5-N8 | 105.9 |
| O7-S5-N8 | 105.4 |
| S5-N8-C9 | 120.6 |
| N8-C9-C10 | 113.8 |
| C9-C10-O11 | 125.4 |
| C9-C10-O12 | 110.9 |